Bond strengths (computed, isolated molecules, 298.15 K, some bonds left out, ±2 kJ/mol):

CSN1CCOCC1

bond: radicals formed, bond dissociation enthalpy (kJ/mol)
- C-H: CSN1C[CH]OCC1 + [H], 408
- C-H: [CH2]SN1CCOCC1 + [H], 394
- C-H: CSN1[CH]COCC1 + [H], 393
- N-S: C[S] + C1COCC[N]1, 258
- C-S: [CH3] + [S]N1CCOCC1, 245

ClC1CN(Br)CCO1

- C-H: ClC1CN(Br)C[CH]O1 + [H], 410
- C-H: Cl[C]1CN(Br)CCO1 + [H], 400
- C-Cl: [Cl] + BrN1C[CH]OCC1, 344
- Br-N: ClC1C[N]CCO1 + [Br], 194

ClC1CN(C2CC2)CCO1

- C-H: ClC1CN(C2[CH]C2)CCO1 + [H], 459
- C-H: ClC1CN([C]2CC2)CCO1 + [H], 418
- C-H: ClC1CN(C2CC2)C[CH]O1 + [H], 414
- C-H: Cl[C]1CN(C2CC2)CCO1 + [H], 405
- C-H: ClC1CN(C2CC2)[CH]CO1 + [H], 391
- C-N: ClC1C[N]CCO1 + [CH]1CC1, 387
- C-Cl: [Cl] + [CH]1CN(C2CC2)CCO1, 355

ClC1CN(c2ccccc2)CCO1

- C-H: ClC1CN(c2cc[c]cc2)CCO1 + [H], 475
- C-H: ClC1CN(c2c[c]ccc2)CCO1 + [H], 471
- C-H: ClC1CN(c2[c]cccc2)CCO1 + [H], 468
- C-H: ClC1CN(c2ccccc2)C[CH]O1 + [H], 417
- C-H: Cl[C]1CN(c2ccccc2)CCO1 + [H], 407
- C-N: ClC1C[N]CCO1 + [c]1ccccc1, 402
- C-H: ClC1CN(c2ccccc2)[CH]CO1 + [H], 383
- C-H: ClC1[CH]N(c2ccccc2)CCO1 + [H], 366
- C-Cl: [Cl] + [CH]1CN(c2ccccc2)CCO1, 355

ClN1CCOC(Br)C1

- C-H: ClN1C[CH]OC(Br)C1 + [H], 416
- C-H: ClN1CCO[C](Br)C1 + [H], 397
- C-Br: ClN1C[CH]OCC1 + [Br], 277
- Cl-N: [Cl] + BrC1C[N]CCO1, 230

ClN1CCOC(Cc2ccccc2)C1

- C-H: ClN1CCOC(Cc2cc[c]cc2)C1 + [H], 473
- C-H: ClN1CCOC(Cc2c[c]ccc2)C1 + [H], 471
- C-H: ClN1CCOC(Cc2[c]cccc2)C1 + [H], 471
- C-C: [CH2]C1CN(Cl)CCO1 + [c]1ccccc1, 436
- C-H: ClN1C[CH]OC(Cc2ccccc2)C1 + [H], 407
- C-H: ClN1CCO[C](Cc2ccccc2)C1 + [H], 403
- C-H: ClN1CCOC([CH]c2ccccc2)C1 + [H], 377
- C-C: ClN1C[CH]OCC1 + [CH2]c1ccccc1, 325
- Cl-N: [Cl] + c1ccc(CC2C[N]CCO2)cc1, 246

ClN1CCOC(c2ccccc2)C1

- C-H: ClN1CCOC(c2[c]cccc2)C1 + [H], 471
- C-H: ClN1CCOC(c2c[c]ccc2)C1 + [H], 471
- C-H: ClN1CCOC(c2cc[c]cc2)C1 + [H], 466
- C-C: ClN1C[CH]OCC1 + [c]1ccccc1, 419
- C-H: ClN1C[CH]OC(c2ccccc2)C1 + [H], 405
- C-H: ClN1CCO[C](c2ccccc2)C1 + [H], 357
- Cl-N: [Cl] + c1ccc(C2C[N]CCO2)cc1, 238

FC(F)(F)C1CN(C2CC2)CCO1

- C-F: [F] + F[C](F)C1CN(C2CC2)CCO1, 533
- C-H: FC(F)(F)C1CN(C2[CH]C2)CCO1 + [H], 459
- C-H: FC(F)(F)C1CN([C]2CC2)CCO1 + [H], 420
- C-H: FC(F)(F)C1CN(C2CC2)C[CH]O1 + [H], 410
- C-H: FC(F)(F)[C]1CN(C2CC2)CCO1 + [H], 404
- C-C: F[C](F)F + [CH]1CN(C2CC2)CCO1, 403
- C-H: FC(F)(F)C1CN(C2CC2)[CH]CO1 + [H], 393
- C-H: FC(F)(F)C1[CH]N(C2CC2)CCO1 + [H], 392
- C-N: FC(F)(F)C1C[N]CCO1 + [CH]1CC1, 387